Distorted molecules: calculated forces (eV/Å, ±0.009) and positions (Å); atoms in the order of the SMILES, hydrogens last

# O=[N+]([O-])c1ccc(CSSCBr)cc1

Energy above the relaxed shape: 3.40 eV

Forces:
O1 0.53 -0.28 -0.07
N2 -2.75 -8.77 4.61
O3 1.41 8.73 -4.50
C4 1.94 4.91 -3.51
C5 0.63 -9.14 1.24
C6 0.67 6.40 -3.75
C7 -0.38 0.50 -2.85
C8 0.66 -2.32 1.79
S9 1.93 0.67 0.44
S10 -1.56 -0.09 1.34
C11 1.70 0.92 -0.62
Br12 0.84 -0.64 0.00
C13 1.20 2.22 -4.34
C14 -1.73 -3.72 7.07
H15 -0.96 2.90 2.28
H16 -1.51 -5.56 2.62
H17 -0.64 1.00 -0.45
H18 -0.35 0.54 0.22
H19 0.07 -0.03 -0.18
H20 -2.31 -1.18 0.00
H21 -0.30 -0.31 0.57
H22 0.92 3.27 -1.90

Positions:
O1 0.46 -1.63 -4.48
N2 0.36 -0.54 -3.92
O3 0.43 0.47 -4.38
C4 -0.13 -0.55 -2.46
C5 -0.46 -1.62 -1.82
C6 -0.63 -1.72 -0.42
C7 -0.71 -0.50 0.29
C8 -1.24 -0.39 1.61
S9 0.08 -0.98 2.71
S10 1.73 0.31 2.16
C11 1.52 1.66 3.39
Br12 -0.02 2.93 3.07
C13 -0.46 0.65 -0.42
C14 -0.14 0.70 -1.93
H15 -0.26 -2.66 -2.54
H16 -0.93 -2.48 0.07
H17 -1.53 0.53 2.06
H18 -1.94 -1.21 1.75
H19 1.32 1.27 4.39
H20 2.53 2.28 3.37
H21 -0.44 1.65 -0.02
H22 0.10 1.58 -2.30

# C/C=C\c1cccc(S)c1

Energy above the relaxed shape: 0.48 eV

Forces:
C1 -0.88 -0.91 -2.69
C2 0.20 0.39 -0.15
C3 -2.42 0.53 1.31
C4 0.99 -1.69 -1.65
C5 0.28 0.25 0.89
C6 -0.56 0.38 -1.04
C7 -0.22 0.72 -0.48
C8 -0.49 -0.10 -0.23
S9 -0.60 1.37 -0.72
C10 0.82 -0.85 5.16
H11 0.93 -0.68 0.61
H12 0.25 0.82 -0.06
H13 0.31 0.70 1.59
H14 -0.38 0.19 0.06
H15 1.20 -0.08 -0.76
H16 0.23 -0.37 -0.41
H17 0.08 -0.22 0.90
H18 0.20 -0.16 -0.20
H19 0.35 -0.92 0.92
H20 -0.28 0.64 -3.05

Positions:
C1 0.17 2.25 -1.75
C2 -1.07 2.18 -0.96
C3 -1.36 1.31 0.00
C4 -0.60 0.18 0.44
C5 -0.57 -0.19 1.78
C6 0.19 -1.28 2.21
C7 0.87 -2.08 1.31
C8 0.81 -1.76 -0.07
S9 1.63 -2.81 -1.26
C10 0.04 -0.67 -0.54
H11 0.94 1.63 -1.38
H12 0.52 3.25 -1.85
H13 -0.03 1.86 -2.83
H14 -1.77 2.97 -1.17
H15 -2.33 1.46 0.56
H16 -1.09 0.44 2.51
H17 0.20 -1.52 3.24
H18 1.41 -2.93 1.69
H19 2.00 -3.73 -0.44
H20 -0.03 -0.48 -1.53

# CS/C=C\[C@@H](O)C(C)(C)C

Energy above the relaxed shape: 0.34 eV

Forces:
C1 0.05 -0.01 0.05
S2 -0.11 -0.39 0.09
C3 -0.62 -2.73 0.54
C4 -0.50 4.64 -3.99
C5 0.69 -0.25 1.33
O6 -0.19 -0.10 -0.14
C7 -0.03 0.02 -0.01
C8 -0.01 0.00 -0.01
C9 0.00 0.00 0.00
C10 0.02 -0.02 0.02
H11 -0.02 0.00 -0.01
H12 0.00 -0.03 -0.01
H13 -0.01 -0.01 0.00
H14 0.05 0.20 -0.01
H15 0.49 -1.46 1.92
H16 0.21 0.13 0.29
H17 0.01 0.00 -0.01
H18 0.00 0.00 -0.01
H19 0.00 0.00 -0.01
H20 0.00 0.00 0.01
H21 0.00 0.01 -0.01
H22 0.00 0.00 0.00
H23 0.01 -0.01 -0.02
H24 -0.01 0.01 -0.01
H25 -0.01 0.00 0.00
H26 -0.01 0.00 -0.01

Positions:
C1 -0.31 -4.16 -1.05
S2 -0.28 -2.64 -0.08
C3 -0.44 -1.47 -1.37
C4 0.02 -0.28 -1.24
C5 0.82 0.37 -0.21
O6 1.91 1.10 -0.76
C7 0.04 1.33 0.71
C8 -0.54 2.50 -0.09
C9 0.99 1.87 1.77
C10 -1.09 0.56 1.39
H11 -1.22 -4.21 -1.65
H12 -0.30 -4.99 -0.35
H13 0.56 -4.23 -1.70
H14 -1.00 -1.82 -2.24
H15 -0.21 0.44 -2.15
H16 1.19 -0.44 0.42
H17 2.39 0.51 -1.35
H18 -1.29 2.16 -0.81
H19 0.24 3.03 -0.62
H20 -1.03 3.20 0.59
H21 1.43 1.05 2.35
H22 1.80 2.44 1.32
H23 0.45 2.51 2.47
H24 -0.70 -0.29 1.96
H25 -1.81 0.18 0.67
H26 -1.62 1.21 2.09

# O=C(O)[C@@H](NC(F)F)c1ccccc1

Energy above the relaxed shape: 0.42 eV

Forces:
O1 0.97 -0.53 1.70
C2 -1.40 -0.34 -2.87
O3 0.17 -0.22 -0.09
C4 -0.84 3.07 1.49
N5 0.47 -0.68 -0.67
C6 0.71 -1.28 0.40
F7 -0.30 0.28 -0.12
F8 0.02 0.24 -0.10
C9 2.02 -0.38 0.37
C10 -3.60 0.35 -1.44
C11 0.88 -0.17 0.89
C12 0.32 -0.33 1.49
C13 0.31 0.28 -1.06
C14 -0.47 0.19 0.04
H15 0.07 -0.50 -0.21
H16 0.05 -0.11 0.19
H17 -0.21 0.14 0.89
H18 -0.21 0.11 -0.37
H19 2.06 0.07 -0.10
H20 -0.13 -0.19 0.17
H21 0.32 0.22 -0.84
H22 -1.36 0.04 0.01
H23 0.15 -0.24 0.25

Positions:
O1 0.17 -0.78 -3.16
C2 0.64 -0.92 -2.03
O3 1.17 -2.04 -1.57
C4 0.66 0.13 -1.03
N5 -0.04 1.35 -1.58
C6 0.29 2.57 -0.93
F7 1.63 2.88 -1.09
F8 -0.43 3.56 -1.47
C9 -0.01 -0.27 0.28
C10 0.84 -0.66 1.38
C11 0.22 -1.08 2.52
C12 -1.17 -1.14 2.65
C13 -1.95 -0.74 1.61
C14 -1.38 -0.30 0.41
H15 1.12 -2.64 -2.31
H16 1.72 0.36 -0.85
H17 0.12 1.39 -2.60
H18 0.15 2.50 0.15
H19 1.86 -0.65 1.26
H20 0.85 -1.33 3.36
H21 -1.61 -1.46 3.61
H22 -2.99 -0.76 1.72
H23 -1.99 0.08 -0.41